Calculated conformers of COB(O)[C@H]1N[C@H]2SC[C@H](Br)[C@@H]2[C@@H](CN)[C@H]1OC(F)(F)F (gas phase, atoms numbered as in the SMILES, hydrogens last, ±0.4 kJ/mol)

conformer	shape	ΔE (kJ/mol)
1	C1-O2-B3-O4 -6°; O2-B3-O4-H25 178°; O2-B3-C5-N6 156°; C12-C13-C14-N15 -175°; C13-C14-N15-H36 -94°; B3 on C5 equatorial; S8 on C7 equatorial; C10 on C12 equatorial; C14 on C13 equatorial; O17 on C16 axial; hydrogen bond O4-H···N6 2.28 Å	0.0
2	C1-O2-B3-O4 -174°; O2-B3-O4-H25 2°; O2-B3-C5-N6 155°; C12-C13-C14-N15 -173°; C13-C14-N15-H36 -158°; B3 on C5 equatorial; S8 on C7 equatorial; C10 on C12 equatorial; C14 on C13 equatorial; O17 on C16 axial	7.9
3	C1-O2-B3-O4 2°; O2-B3-O4-H25 -3°; O2-B3-C5-N6 -32°; C12-C13-C14-N15 39°; C13-C14-N15-H36 -174°; B3 on C5 equatorial; S8 on C7 equatorial; C10 on C12 equatorial; C14 on C13 equatorial; O17 on C16 axial	8.2
4	C1-O2-B3-O4 175°; O2-B3-O4-H25 -3°; O2-B3-C5-N6 -23°; C12-C13-C14-N15 -174°; C13-C14-N15-H36 55°; B3 on C5 equatorial; S8 on C7 equatorial; C10 on C12 equatorial; C14 on C13 equatorial; O17 on C16 axial	12.5
5	C1-O2-B3-O4 5°; O2-B3-O4-H25 -6°; O2-B3-C5-N6 3°; C12-C13-C14-N15 177°; C13-C14-N15-H36 -83°; B3 on C5 equatorial; S8 on C7 equatorial; C10 on C12 equatorial; C14 on C13 equatorial; O17 on C16 axial	19.4